One bond to hydrogen stretched or pressed: calculated positions (pm) and forces (nN, ±0.014); atoms in the order of the SMILES, hydrogens last

molecule,bond,relaxed length (pm),length (pm),"force on H, away from its neighbour (nN)",energy above the relaxed shape (zJ)
C=C/C=C\C=C/CN,N8–H19,101.3,89.0,12.768,68
CC(C)C[C@](N)(C#N)C(F)(F)F,C4–H20,109.2,142.0,-7.079,157

C=C/C=C\C=C/CN

atom x y z Fx Fy Fz
C1 109.8 -221.7 319.8 0.000 0.002 -0.028
C2 60.6 -133.0 232.2 -0.009 0.032 0.028
C3 56.6 -157.8 89.4 -0.017 0.038 0.013
C4 10.2 -73.6 -5.5 0.027 -0.026 -0.029
C5 -43.1 59.2 18.3 -0.037 0.028 0.006
C6 -91.4 142.6 -75.6 0.082 -0.032 0.006
C7 -97.5 118.3 -223.4 -0.167 0.011 -0.194
N8 -7.7 203.7 -301.7 -11.634 1.371 -4.034
H9 149.3 -316.8 286.4 -0.002 -0.013 0.002
H10 111.8 -201.3 425.7 -0.001 0.005 0.019
H11 22.0 -38.9 269.4 0.013 -0.030 -0.011
H12 95.0 -254.0 57.5 0.007 -0.023 -0.016
H13 14.1 -108.0 -108.0 -0.008 0.003 0.012
H14 -43.5 94.3 120.7 -0.005 0.005 0.003
H15 -126.4 240.0 -43.2 -0.016 0.033 0.019
H16 -199.0 136.4 -259.2 0.013 -0.059 0.042
H17 -74.4 14.7 -247.2 -0.008 0.011 0.003
H18 -33.4 300.9 -289.9 -0.193 -0.090 -0.152
H19 75.2 196.1 -270.1 11.955 -1.266 4.311

CC(C)C[C@](N)(C#N)C(F)(F)F

atom x y z Fx Fy Fz
C1 -3.5 -80.2 252.2 0.026 -0.023 0.058
C2 43.8 -68.1 107.7 -0.594 -0.281 0.072
C3 185.8 -13.5 102.7 0.034 0.099 -0.064
C4 -57.2 17.9 31.7 -4.885 -2.469 0.536
C5 -32.8 34.1 -119.5 -0.504 -0.377 0.114
N6 0.3 -93.2 -180.6 0.024 0.036 0.025
C7 76.7 129.3 -146.5 0.111 0.111 0.068
N8 160.0 206.1 -169.6 -0.092 -0.082 0.025
C9 -159.3 95.9 -183.0 -0.116 -0.096 0.080
F10 -191.3 212.5 -127.5 0.003 0.022 0.004
F11 -142.3 115.8 -313.8 0.012 0.004 -0.038
F12 -263.4 13.4 -168.6 -0.008 0.101 -0.201
H13 -4.1 17.6 300.7 -0.003 -0.001 -0.001
H14 62.9 -145.2 309.0 0.025 0.013 -0.004
H15 -104.4 -121.3 258.1 0.033 0.019 -0.038
H16 44.2 -167.7 63.1 0.011 0.015 -0.009
H17 227.5 -16.6 2.4 0.005 -0.003 -0.016
H18 250.5 -72.8 167.4 -0.065 0.004 -0.013
H19 189.1 89.8 137.7 0.020 0.043 0.017
H20 -185.8 -40.6 46.3 6.395 2.953 -0.706
H21 -62.3 117.3 76.2 -0.437 -0.133 0.084
H22 -73.2 -160.2 -161.8 -0.018 0.031 0.031
H23 9.7 -83.9 -280.9 0.016 0.016 -0.022